**Enthalpies of isomers, calculated (gas phase, 298.15 K)**

C6H9NO3S (±0.5 kcal/mol):

| isomer | ΔH relative to the lowest isomer listed (kcal/mol) |
| --- | --- |
| CS/C=C/C(=O)OCC(N)=O | 0.0 |
| CS(=O)(=O)/C=C(\O)CCC#N | 20.7 |
| C[S@@](=O)[C@H](O)C(=O)CCC#N | 29.2 |
| C[S@@](=O)[C@H](O)CC(=O)CC#N | 29.7 |
| CC(=O)NC=C=CS(C)(=O)=O | 42.0 |

C11H13NO2 (±0.6 kcal/mol):

| isomer | ΔH relative to the lowest isomer listed (kcal/mol) |
| --- | --- |
| NCC/C=C/c1cccc(C(=O)O)c1 | 0.0 |
| NCc1cccc(/C=C/CC(=O)O)c1 | 2.4 |
| NC(=O)C/C=C\c1cccc(CO)c1 | 2.9 |
| CC(=O)OC/C=C/c1cccc(N)c1 | 4.4 |
| COC(=O)C/C=C/c1cccc(N)c1 | 6.9 |
| COC/C=C/c1cccc(C(N)=O)c1 | 13.9 |
| CCc1cccc(/C=C/C[N+](=O)[O-])c1 | 72.0 |
| CCC/C=C/c1cccc([N+](=O)[O-])c1 | 72.4 |

C4H8FNO2 (±0.4 kcal/mol):

| isomer | ΔH relative to the lowest isomer listed (kcal/mol) |
| --- | --- |
| CO/C(CCF)=N/O | 0.0 |
| C[C@@H](F)CC[N+](=O)[O-] | 11.3 |
| CC(C)(CF)[N+](=O)[O-] | 12.0 |
| C[C@@H](CCF)[N+](=O)[O-] | 13.0 |

C12H14FO2P (±0.3 kcal/mol):

| isomer | ΔH relative to the lowest isomer listed (kcal/mol) |
| --- | --- |
| CP(C)COC(=O)/C=C/c1ccc(F)cc1 | 0.0 |
| CP(C)COC(=O)/C=C\c1ccc(F)cc1 | 4.4 |

C9H8N2O3 (±0.6 kcal/mol):

| isomer | ΔH relative to the lowest isomer listed (kcal/mol) |
| --- | --- |
| N#C[C@@H](O)Cc1ccc([N+](=O)[O-])cc1 | 0.0 |
| N#C[C@@H](C[N+](=O)[O-])Oc1ccccc1 | 11.2 |
| C[C@@H](O[N+](=O)[O-])c1ccc(C#N)cc1 | 19.9 |

C10H13NO (±0.2 kcal/mol):

| isomer | ΔH relative to the lowest isomer listed (kcal/mol) |
| --- | --- |
| C#CC/C=C/N[C@@H](C=C)C(C)=O | 0.0 |
| C#CC/C=C\N[C@@H](C=C)C(C)=O | 0.4 |

C13H20N4O2 (±0.3 kcal/mol):

| isomer | ΔH relative to the lowest isomer listed (kcal/mol) |
| --- | --- |
| NNc1c(/C=N/O)cccc1CCN1CCCOC1 | 0.0 |
| NNc1c(/C=N\O)cccc1CCN1CCCOC1 | 5.0 |

C12H15NO (±0.2 kcal/mol):

| isomer | ΔH relative to the lowest isomer listed (kcal/mol) |
| --- | --- |
| NC/C(=C\Oc1ccccc1)C1CC1 | 0.0 |
| NC/C(=C/Oc1ccccc1)C1CC1 | 0.1 |